Computed positions (Å) and forces (eV/Å, ±0.009), distorted molecules. Atoms in the order of the SMILES, hydrogens last

## O=C(O)C[C@@H]1O[C@@H]1Cl

Energy above the relaxed shape: 0.24 eV

atom  x (Å)  y (Å)  z (Å)  Fx (eV/Å)  Fy (eV/Å)  Fz (eV/Å)
O1    -1.82  0.96   0.14   -0.29      0.14       -0.33
C2    -1.02  0.84   -0.75  1.25       -0.47      0.71
O3    -1.22  1.07   -2.04  -4.34      1.40       -0.61
C4    0.41   0.40   -0.58  0.18       -0.09      0.45
C5    0.69   0.04   0.84   0.06       -0.03      -0.02
O6    1.88   -0.74  1.08   0.03       -0.03      0.03
C7    0.64   -1.34  1.32   0.00       0.05       0.03
Cl8   0.16   -2.65  0.26   -0.01      -0.02      -0.01
H9    -2.23  1.38   -2.06  3.13       -0.92      -0.25
H10   1.06   1.21   -0.90  0.00       -0.01      0.02
H11   0.60   -0.45  -1.24  0.00       -0.01      0.00
H12   0.52   0.82   1.57   0.00       0.00       0.00
H13   0.41   -1.58  2.35   0.00       -0.01      -0.01

## C=C(C)C#CC[SiH3]

Energy above the relaxed shape: 0.14 eV

atom  x (Å)  y (Å)  z (Å)  Fx (eV/Å)  Fy (eV/Å)  Fz (eV/Å)
C1    1.36   -2.25  1.55   0.25       -0.48      0.70
C2    1.31   -1.21  0.75   -0.48      1.56       -1.68
C3    2.44   -0.71  -0.14  1.10       0.21       2.49
C4    0.07   -0.47  0.57   -0.07      0.02       0.05
C5    -0.94  0.17   0.38   0.74       -0.27      0.25
C6    -2.12  0.97   0.11   -0.81      -0.34      0.22
Si7   -1.94  1.93   -1.48  -0.42      0.71       0.01
H8    0.51   -2.54  2.14   -0.22      -0.11      0.12
H9    2.29   -2.76  1.69   0.38       -0.38      0.03
H10   3.37   -1.27  0.07   -0.45      0.07       -0.15
H11   2.70   0.35   0.10   -0.45      -0.69      -0.38
H12   2.22   -0.81  -1.17  -0.43      0.02       -1.26
H13   -2.35  1.66   0.93   0.20       -0.05      -0.04
H14   -2.99  0.29   0.05   0.27       0.32       -0.12
H15   -1.74  1.01   -2.59  0.11       -0.08      -0.17
H16   -0.83  2.91   -1.35  -0.08      -0.23      -0.08
H17   -3.20  2.72   -1.71  0.35       -0.27      0.03

## C/N=C(\CBr)c1cccs1

Energy above the relaxed shape: 1.21 eV

atom  x (Å)  y (Å)  z (Å)  Fx (eV/Å)  Fy (eV/Å)  Fz (eV/Å)
C1    1.10   -2.78  -0.28  3.91       2.39       1.84
N2    0.91   -1.37  -0.62  3.47       -4.45      -3.96
C3    0.26   -0.61  0.03   -4.23      2.52       5.94
C4    -0.45  -0.96  1.40   2.43       -3.23      -1.41
Br5   -2.17  -1.62  1.12   -1.43      -0.33      -0.28
C6    0.04   0.74   -0.28  1.13       1.95       -2.92
C7    -0.76  1.70   0.22   -0.67      1.01       1.10
C8    -0.73  2.95   -0.47  0.58       -1.28      -1.23
C9    0.01   2.93   -1.62  0.04       -4.30      3.47
S10   0.82   1.37   -1.75  -0.58      0.16       0.37
H11   0.26   -3.26  0.01   -2.71      -1.34      0.79
H12   1.58   -3.28  -1.07  0.31       -0.35      -0.79
H13   1.86   -2.80  0.63   -1.40      -0.11      -1.67
H14   0.10   -1.84  1.85   -0.44      1.09       -0.37
H15   -0.48  -0.21  2.10   -0.04      1.87       1.25
H16   -1.38  1.57   1.11   0.17       -0.02      -0.26
H17   -1.31  3.76   -0.21  -1.07      1.51       0.66
H18   0.23   3.57   -2.35  0.54       2.91       -2.53